Computed tautomeric equilibria (isolated molecules, 298.15 K, from a machine-learned potential, ±2 kJ/mol)

{"tautomer_a": "C#CC1CC(F)C(=O)O1", "tautomer_b": "C#CC1CC(F)=C(O)O1", "delta_h_a_to_b_kj_per_mol": 115.6, "delta_g_a_to_b_kj_per_mol": 113.7}
{"tautomer_a": "C#CC1CC(N(C)C)C(=O)O1", "tautomer_b": "C#CC1CC(N(C)C)=C(O)O1", "delta_h_a_to_b_kj_per_mol": 92.8, "delta_g_a_to_b_kj_per_mol": 90.7}
{"tautomer_a": "C#CC1CC(N)C(=O)O1", "tautomer_b": "C#CC1C=C(N)C(O)O1", "delta_h_a_to_b_kj_per_mol": 79.3, "delta_g_a_to_b_kj_per_mol": 78.3}
{"tautomer_a": "C#CC1CC(N)C(=O)O1", "tautomer_b": "C#CC1CC(N)=C(O)O1", "delta_h_a_to_b_kj_per_mol": 97.3, "delta_g_a_to_b_kj_per_mol": 96.5}
{"tautomer_a": "C#CC1CC(N)C(=O)O1", "tautomer_b": "C#CC1CC(=N)C(O)O1", "delta_h_a_to_b_kj_per_mol": 82.3, "delta_g_a_to_b_kj_per_mol": 81.5}
{"tautomer_a": "C#CC1CC(O)OC1=O", "tautomer_b": "C#CC1=C(O)OC(O)C1", "delta_h_a_to_b_kj_per_mol": 67.9, "delta_g_a_to_b_kj_per_mol": 66.9}
{"tautomer_a": "C#CC1CC(OC(C)=O)C(=O)O1", "tautomer_b": "C#CC1CC(OC(=C)O)C(=O)O1", "delta_h_a_to_b_kj_per_mol": 101.9, "delta_g_a_to_b_kj_per_mol": 108.3}
{"tautomer_a": "C#CC1CC(OC(C)=O)C(=O)O1", "tautomer_b": "C#CC1CC(OC(C)=O)=C(O)O1", "delta_h_a_to_b_kj_per_mol": 101.0, "delta_g_a_to_b_kj_per_mol": 102.1}
{"tautomer_a": "C#CC1CC(OC(C)=O)C(=O)O1", "tautomer_b": "C#CC1CC(OC(=C)O)=C(O)O1", "delta_h_a_to_b_kj_per_mol": 222.4, "delta_g_a_to_b_kj_per_mol": 223.9}
{"tautomer_a": "C#CC1CC(OC(C)=O)OC1=O", "tautomer_b": "C#CC1=C(O)OC(OC(=C)O)C1", "delta_h_a_to_b_kj_per_mol": 173.6, "delta_g_a_to_b_kj_per_mol": 176.4}
{"tautomer_a": "C#CC1CC(OC(C)=O)OC1=O", "tautomer_b": "C#CC1CC(OC(=C)O)OC1=O", "delta_h_a_to_b_kj_per_mol": 105.8, "delta_g_a_to_b_kj_per_mol": 108.5}
{"tautomer_a": "C#CC1CC(OC(C)=O)OC1=O", "tautomer_b": "C#CC1=C(O)OC(OC(C)=O)C1", "delta_h_a_to_b_kj_per_mol": 65.7, "delta_g_a_to_b_kj_per_mol": 65.3}
{"tautomer_a": "C#CC1CC(OC)OC1=O", "tautomer_b": "C#CC1=C(O)OC(OC)C1", "delta_h_a_to_b_kj_per_mol": 68.1, "delta_g_a_to_b_kj_per_mol": 67.4}
{"tautomer_a": "C#CC1CC(S(C)(=O)=O)OC1=O", "tautomer_b": "C#CC1=C(O)OC(S(C)(=O)=O)C1", "delta_h_a_to_b_kj_per_mol": 71.5, "delta_g_a_to_b_kj_per_mol": 70.5}
{"tautomer_a": "C#CC1CC([N+](=O)[O-])C(=O)O1", "tautomer_b": "C#CC1CC([N+](=O)[O-])=C(O)O1", "delta_h_a_to_b_kj_per_mol": 41.0, "delta_g_a_to_b_kj_per_mol": 43.3}
{"tautomer_a": "C#CC1CC([N+](=O)[O-])C(=O)O1", "tautomer_b": "C#CC1CC(=[N+]([O-])O)C(=O)O1", "delta_h_a_to_b_kj_per_mol": 20.2, "delta_g_a_to_b_kj_per_mol": 22.6}
{"tautomer_a": "C#CC1CC([N+](=O)[O-])OC1=O", "tautomer_b": "C#CC1=C(O)OC(=[N+]([O-])O)C1", "delta_h_a_to_b_kj_per_mol": 127.4, "delta_g_a_to_b_kj_per_mol": 125.6}
{"tautomer_a": "C#CC1CC([N+](=O)[O-])OC1=O", "tautomer_b": "C#CC1CC(=[N+]([O-])O)OC1=O", "delta_h_a_to_b_kj_per_mol": 70.1, "delta_g_a_to_b_kj_per_mol": 68.6}
{"tautomer_a": "C#CC1CC([N+](=O)[O-])OC1=O", "tautomer_b": "C#CC1C=C([NH+]([O-])O)OC1=O", "delta_h_a_to_b_kj_per_mol": 165.6, "delta_g_a_to_b_kj_per_mol": 162.9}
{"tautomer_a": "C#CC1CC([N+](=O)[O-])OC1=O", "tautomer_b": "C#CC1=C(O)OC([N+](=O)[O-])C1", "delta_h_a_to_b_kj_per_mol": 66.2, "delta_g_a_to_b_kj_per_mol": 65.5}
{"tautomer_a": "C#CC1CC(c2ccccc2)C(=O)O1", "tautomer_b": "C#CC1CC(c2ccccc2)=C(O)O1", "delta_h_a_to_b_kj_per_mol": 78.8, "delta_g_a_to_b_kj_per_mol": 78.3}
{"tautomer_a": "C#CC1CC(c2ccccc2)OC1=O", "tautomer_b": "C#CC1=C(O)OC(c2ccccc2)C1", "delta_h_a_to_b_kj_per_mol": 67.8, "delta_g_a_to_b_kj_per_mol": 67.1}